## Conformers, computed (gas phase, atoms numbered as in the SMILES, hydrogens last, from a machine-learned potential, ±0.4 kJ/mol)

### CN(/C=C/C(=O)O)C[Si](C)(C)C

conformer: shape, energy above the lowest (kJ/mol)
1: C1-N2-C3-C4 173°; C3-C4-C5-O6 0°; C4-C5-O7-H18 -180°; C1-N2-C8-Si9 98°; N2-C8-Si9-C10 67°, 0.00
2: C1-N2-C3-C4 3°; C3-C4-C5-O6 0°; C4-C5-O7-H18 -180°; C1-N2-C8-Si9 76°; N2-C8-Si9-C10 -69°, 1.31
3: C1-N2-C3-C4 2°; C3-C4-C5-O6 0°; C4-C5-O7-H18 180°; C1-N2-C8-Si9 80°; N2-C8-Si9-C10 -61°, 1.36
4: C1-N2-C3-C4 2°; C3-C4-C5-O6 179°; C4-C5-O7-H18 179°; C1-N2-C8-Si9 80°; N2-C8-Si9-C10 59°, 4.39

### CN(/C=C\C(=O)O)C[Si](C)(C)C

1: C1-N2-C3-C4 -172°; C3-C4-C5-O6 8°; C4-C5-O7-H18 -177°; C1-N2-C8-Si9 75°; N2-C8-Si9-C10 30°, 0.00
2: C1-N2-C3-C4 20°; C3-C4-C5-O6 11°; C4-C5-O7-H18 -175°; C1-N2-C8-Si9 -91°; N2-C8-Si9-C10 54°, 1.53
3: C1-N2-C3-C4 18°; C3-C4-C5-O6 12°; C4-C5-O7-H18 -174°; C1-N2-C8-Si9 -80°; N2-C8-Si9-C10 73°, 1.79
4: C1-N2-C3-C4 176°; C3-C4-C5-O6 -7°; C4-C5-O7-H18 178°; C1-N2-C8-Si9 92°; N2-C8-Si9-C10 60°, 3.10
5: C1-N2-C3-C4 15°; C3-C4-C5-O6 12°; C4-C5-O7-H18 -175°; C1-N2-C8-Si9 85°; N2-C8-Si9-C10 179°, 8.68

### CN(/C=C\C(C)(C)C)CCC(=O)O

1: C1-N2-C3-C4 -80°; C3-C4-C5-C6 104°; C1-N2-C9-C10 165°; N2-C9-C10-C11 -66°; C9-C10-C11-O12 -144°, 0.00
2: C1-N2-C3-C4 87°; C3-C4-C5-C6 -104°; C1-N2-C9-C10 -161°; N2-C9-C10-C11 68°; C9-C10-C11-O12 36°, 3.16
3: C1-N2-C3-C4 -88°; C3-C4-C5-C6 -13°; C1-N2-C9-C10 168°; N2-C9-C10-C11 -57°; C9-C10-C11-O12 126°, 3.44
4: C1-N2-C3-C4 -82°; C3-C4-C5-C6 -139°; C1-N2-C9-C10 72°; N2-C9-C10-C11 61°; C9-C10-C11-O12 147°, 3.79
5: C1-N2-C3-C4 156°; C3-C4-C5-C6 -18°; C1-N2-C9-C10 -70°; N2-C9-C10-C11 -167°; C9-C10-C11-O12 12°, 9.66

### CN(/C=C/C(C)(C)C)CCO

1: C1-N2-C3-C4 9°; C3-C4-C5-C6 4°; C1-N2-C9-C10 -76°; N2-C9-C10-O11 -55°; C9-C10-O11-H30 40°, 0.00
2: C1-N2-C3-C4 10°; C3-C4-C5-C6 124°; C1-N2-C9-C10 -151°; N2-C9-C10-O11 54°; C9-C10-O11-H30 -41°, 2.93
3: C1-N2-C3-C4 144°; C3-C4-C5-C6 127°; C1-N2-C9-C10 140°; N2-C9-C10-O11 -58°; C9-C10-O11-H30 50°, 4.11
4: C1-N2-C3-C4 6°; C3-C4-C5-C6 125°; C1-N2-C9-C10 76°; N2-C9-C10-O11 -69°; C9-C10-O11-H30 175°, 8.71
5: C1-N2-C3-C4 7°; C3-C4-C5-C6 125°; C1-N2-C9-C10 70°; N2-C9-C10-O11 179°; C9-C10-O11-H30 -180°, 10.42

### CN(/C=C/C(C)(C)C)CCl

1: C1-N2-C3-C4 8°; C3-C4-C5-C6 -119°; C1-N2-C9-Cl10 69°, 0.00
2: C1-N2-C3-C4 -145°; C3-C4-C5-C6 -125°; C1-N2-C9-Cl10 71°, 3.52

### CN(/C=C/C(C)(C)C)C[SiH3]

1: C1-N2-C3-C4 -143°; C3-C4-C5-C6 -5°; C1-N2-C9-Si10 -141°, 0.00
2: C1-N2-C3-C4 -143°; C3-C4-C5-C6 -6°; C1-N2-C9-Si10 -140°, 0.03
3: C1-N2-C3-C4 7°; C3-C4-C5-C6 124°; C1-N2-C9-Si10 -61°, 0.38
4: C1-N2-C3-C4 7°; C3-C4-C5-C6 124°; C1-N2-C9-Si10 70°, 0.46